**Conformers of CC(=O)O[C@@H]1CC[C@@H](C2CC2)C1 (computed, gas phase, atoms numbered as in the SMILES, hydrogens last, ±0.4 kJ/mol)**

conformer,shape,relative energy (kJ/mol)
1,C1-C2-O4-C5 -178°; C2-O4-C5-C6 -166°; C7-C8-C9-C10 -157°,0.0
2,C1-C2-O4-C5 180°; C2-O4-C5-C6 -167°; C7-C8-C9-C10 -87°,1.3
3,C1-C2-O4-C5 -180°; C2-O4-C5-C6 -82°; C7-C8-C9-C10 -88°,1.4
4,C1-C2-O4-C5 180°; C2-O4-C5-C6 -76°; C7-C8-C9-C10 42°,3.9
5,C1-C2-O4-C5 -180°; C2-O4-C5-C6 -167°; C7-C8-C9-C10 36°,4.0